## Proton affinities (calculated, isolated molecules, 298.15 K, from a machine-learned potential, ±0.5 kcal/mol)

### C#CCC1CCC([SiH3])C1=O

| ion formed | atom | proton affinity (kcal/mol) |
| --- | --- | --- |
| C#CCC1CCC([SiH3])C1=[OH+] | O | 209.6 |

### C#CCOC(=O)NCC(C)C

| ion formed | atom | proton affinity (kcal/mol) |
| --- | --- | --- |
| C#CCOC(=[OH+])NCC(C)C | O | 208.1 |
| C#CC[OH+]C(=O)NCC(C)C | O | 183.2 |

### CC(C)COC(=O)NCCl

| ion formed | atom | proton affinity (kcal/mol) |
| --- | --- | --- |
| CC(C)COC(=[OH+])NCCl | O | 202.1 |
| CC(C)C[OH+]C(=O)NCCl | O | 178.4 |

### SC1CCCC(Cl)N1

| ion formed | atom | proton affinity (kcal/mol) |
| --- | --- | --- |
| SC1CCCC(Cl)[NH2+]1 | N | 212.5 |

### C=CC=CC(=O)C#N

| ion formed | atom | proton affinity (kcal/mol) |
| --- | --- | --- |
| C=CC=CC(=[OH+])C#N | O | 190.5 |
| C=CC=CC(=O)C#[NH+] | N | 182.5 |

### O=c1cc(-c2ccncc2)[nH]c(=O)[nH]1

| ion formed | atom | proton affinity (kcal/mol) |
| --- | --- | --- |
| O=c1cc(-c2cc[nH+]cc2)[nH]c(=O)[nH]1 | N | 214.2 |

### O=C(S)C=CC(O)Oc1ccccc1

| ion formed | atom | proton affinity (kcal/mol) |
| --- | --- | --- |
| OC(C=CC(=[OH+])S)Oc1ccccc1 | O | 207.3 |
| O=C([SH2+])C=CC(O)Oc1ccccc1 | S | 185.7 |

### CSCCC(CN)CS

| ion formed | atom | proton affinity (kcal/mol) |
| --- | --- | --- |
| CSCCC(C[NH3+])CS | N | 231.9 |
| C[SH+]CCC(CN)CS | S | 209.5 |